# Heats of reaction, computed (gas phase, 298.15 K, machine-learned potential, ±0.03 eV)

| reaction | reaction enthalpy (eV) |
| --- | --- |
| c1ccc2oncc2c1 + chlorine (ClCl) = Clc1ccc2oncc2c1 + hydrogen chloride (Cl) | -1.221 |